**Computed bond dissociation enthalpy by substituent (gas phase, 298.15 K, from a machine-learned potential, ±0.5 kcal/mol)**

substituent: molecule | product | bond dissociation enthalpy (kcal/mol)
ethyl: CCc1cccc(P(C)C)c1 | CCc1c[c]cc(P(C)C)c1 + [H] | 112.0
methyl: Cc1cccc(P(C)C)c1 | Cc1c[c]cc(P(C)C)c1 + [H] | 112.0
H: CP(C)c1ccccc1 (dimethylphosphinobenzene) | CP(C)c1c[c]ccc1 + [H] | 112.2
vinyl: C=Cc1cccc(P(C)C)c1 | C=Cc1c[c]cc(P(C)C)c1 + [H] | 112.2
ethynyl: C#Cc1cccc(P(C)C)c1 | C#Cc1c[c]cc(P(C)C)c1 + [H] | 112.5